Geometry (calculated, isolated molecules, Å, at the energy minimum)

20
C7H10O3
H -3.4199 -0.4665 -0.5703
H 0.2721 2.2365 0.9476
H 2.1889 1.0497 2.1187
H -2.4777 -1.9165 -0.2795
C 0.2910 1.1630 1.0949
C -2.4051 -0.8321 -0.3897
H 1.4916 -0.5047 1.6938
H 4.2450 0.2686 -0.4456
C -1.9045 -0.2442 0.9037
O 3.7820 0.3670 0.3964
C 1.6251 0.5225 1.3506
O -0.2986 -1.1916 -1.5417
H -2.0665 -0.8614 -2.4968
O 2.0624 0.4292 -1.0273
H -2.4897 -0.4341 1.7970
H -1.4013 0.5574 -1.6885
C -0.8208 0.4781 1.0144
C 2.4732 0.4469 0.1064
C -1.5439 -0.5226 -1.6007
H 0.3967 -0.5451 -1.3832
SMILES: O=C(O)CC=C=CCCO

18
C6H9NO2
C -1.3245 -0.5120 2.3801
H 0.4556 1.2176 3.3476
C 0.4396 1.1637 2.2607
N -0.0057 -0.1673 1.8646
H -0.2206 1.9466 1.8730
H -2.1021 0.1568 1.9951
H -1.5640 -1.5324 2.0952
H 0.5084 0.6497 -4.7471
C 0.4157 0.2208 -2.9317
C 0.1637 -0.4341 0.5506
H 1.5538 -1.3953 -2.1988
C 0.3410 -0.6832 -0.6167
H 1.4436 1.3312 1.8824
O 0.6038 -0.1512 -4.2178
C 0.5595 -0.9799 -2.0231
H -0.1436 -1.7371 -2.3734
O 0.1804 1.3498 -2.6071
H -1.3045 -0.4438 3.4660
SMILES: CN(C)C#CCC(=O)O

16
C4H7BrO4
H 2.1202 2.6769 -0.0333
H -1.1107 0.2631 -1.9129
C -1.9396 -1.3621 0.7797
O 0.3126 1.8389 -0.8183
O 2.7861 2.0046 0.1711
C 2.1183 0.8351 0.3474
Br 1.5492 0.5617 2.2363
O -1.9219 -0.3236 -0.1919
C -0.9749 -0.5096 -1.1644
C 0.8205 0.8193 -0.4329
H -2.7902 -1.1675 1.4234
H -2.0609 -2.3347 0.2966
H 2.7579 -0.0138 0.1404
O 0.3618 -0.4166 -0.6215
H -1.0244 -1.3588 1.3705
H -1.0040 -1.5129 -1.5902
SMILES: COCOC(=O)[C@@H](O)Br

32
C11H17N3S
H -0.7679 0.1526 -1.8420
H 1.7584 -0.1426 2.0644
C 0.3283 -1.8347 -0.2437
C -1.5343 0.6798 -1.2679
H -1.9618 2.6853 -0.6283
H -2.9569 -1.5243 -0.7902
H -0.8490 2.0888 1.6427
C 0.1186 2.2802 -0.2713
C -0.0513 1.5954 1.0803
C -0.9627 -2.2517 -0.4772
N 0.8132 -3.7523 -1.2630
H -2.5441 -1.8316 0.8898
H 2.1543 -1.7093 1.3805
H 0.9557 1.8254 -0.8041
C -1.7070 0.0039 0.0917
S -0.8635 -3.7307 -1.2869
H -2.4838 0.5440 0.6412
H -0.9980 2.6006 -2.0933
H 0.8561 1.6990 1.6758
H 4.0069 -0.1298 0.9776
H -0.6520 -0.2823 1.9434
H 0.3639 3.3321 -0.1191
C -1.1432 2.1442 -1.1135
N 0.6795 -0.6384 0.3528
C 3.0993 -0.0669 0.3768
H -2.4689 0.5937 -1.8265
H 2.9131 0.9802 0.1427
C -0.4305 0.1197 0.9424
C -2.1522 -1.4533 -0.0570
N 1.2902 -2.6962 -0.6919
C 1.9277 -0.6731 1.1268
H 3.2619 -0.6078 -0.5531
SMILES: CCN1c2nnsc2C[C@@H]2CCCC[C@@H]21

32
C11H17N3S
H 1.3164 -1.9861 -0.0872
C 0.0980 1.6548 -1.4193
C 0.2759 -1.7224 0.1008
H -2.2704 -2.3927 0.9869
H 0.7773 0.2312 0.8433
H -1.9710 -0.1872 -0.3536
H -0.0432 -3.4195 1.3795
H -0.3160 -2.1385 -0.7200
H -2.7892 -0.1694 1.9830
N 0.6125 2.3973 -2.4450
C -1.7578 -0.4563 1.7674
N 0.4419 0.3236 -1.2474
H -1.9059 -2.3936 2.7054
C 1.7237 -0.0691 -1.8347
C -1.6069 -1.9693 1.7462
H 1.7534 0.3570 -2.8335
H 2.9414 1.4773 -0.9428
C -1.4901 1.7046 0.5382
C -1.3287 0.1851 0.4519
C -0.1663 -2.3369 1.4234
C 0.1095 -0.2059 0.0813
H 0.4836 -1.9776 2.2270
H 1.7258 -1.1507 -1.9470
H 3.8539 0.0932 -1.5450
H -1.0557 2.0655 1.4748
H -1.1420 -0.0460 2.5751
C -0.8035 2.3311 -0.6278
S -0.9537 3.8869 -1.2681
H 2.9505 -0.0427 -0.0390
H -2.5503 1.9621 0.5611
C 2.9368 0.3920 -1.0387
N 0.1502 3.6025 -2.4962
SMILES: CCN1c2nnsc2C[C@@H]2CCCC[C@H]21

22
C9H12O
C -0.5666 -1.0712 2.5003
H -0.0135 -2.0032 2.5937
H 0.2414 -0.0069 -3.9002
H 0.8609 1.3340 1.1495
C -0.0152 2.0353 -3.4716
O -0.0568 -2.7131 0.1895
C 0.2541 0.1432 2.9866
H -0.2009 2.7926 -2.7217
H 1.7024 -0.2115 1.3800
H -1.5685 -1.2061 2.8993
H 0.1671 -1.7910 -2.1644
C 0.7675 0.3239 1.5424
H 0.1106 2.3634 -4.4922
H -1.2805 0.1124 0.8016
C -0.1089 0.2685 -1.7770
C -0.1797 -1.5226 -0.0406
C 0.0543 0.7404 -3.1383
H 0.9937 -0.0239 3.7652
H -0.3906 0.9704 3.2792
C -0.4408 -0.5327 1.0644
C -0.0300 -1.0255 -1.4231
H -0.3001 1.0237 -1.0225
SMILES: C=C/C=C/C(=O)C1CCC1